Bond strengths, computed (isolated molecules, 298.15 K, from a machine-learned potential, ±2 kJ/mol)

C#CCC(=O)Nc1cccc(C)c1

bond: radicals formed; bond dissociation enthalpy (kJ/mol)
C-C: C#C[CH2] + Cc1cccc(N[C]=O)c1; 322
C-H: C#C[CH]C(=O)Nc1cccc(C)c1 + [H]; 361
C-N: C#CC[C]=O + Cc1cccc([NH])c1; 362
C-H: C#CCC(=O)Nc1cccc([CH2])c1 + [H]; 376
N-H: C#CCC(=O)[N]c1cccc(C)c1 + [H]; 411
C-C: C#CCC(=O)Nc1c[c]ccc1 + [CH3]; 432
C-H: C#CCC(=O)Nc1c[c]cc(C)c1 + [H]; 472
C-N: C#CCC([NH])=O + Cc1c[c]ccc1; 473
C-H: C#CCC(=O)Nc1[c]c(C)ccc1 + [H]; 474
C-H: C#CCC(=O)Nc1cc[c]c(C)c1 + [H]; 474
C-H: C#CCC(=O)Nc1[c]ccc(C)c1 + [H]; 475
C-C: [C]#C + [CH2]C(=O)Nc1cccc(C)c1; 510
C-H: [C]#CCC(=O)Nc1cccc(C)c1 + [H]; 559

C#CCC(=O)Nc1cccc(C2CC2)c1

C-C: C#C[CH2] + O=[C]Nc1cccc(C2CC2)c1; 321
C-H: C#C[CH]C(=O)Nc1cccc(C2CC2)c1 + [H]; 361
C-N: C#CC[C]=O + [NH]c1cccc(C2CC2)c1; 363
C-H: C#CCC(=O)Nc1cccc([C]2CC2)c1 + [H]; 409
N-H: C#CCC(=O)[N]c1cccc(C2CC2)c1 + [H]; 412
C-H: C#CCC(=O)Nc1cccc(C2[CH]C2)c1 + [H]; 456
C-H: C#CCC(=O)Nc1c[c]cc(C2CC2)c1 + [H]; 471
C-C: C#CCC(=O)Nc1c[c]ccc1 + [CH]1CC1; 472
C-H: C#CCC(=O)Nc1cc[c]c(C2CC2)c1 + [H]; 472
C-N: C#CCC([NH])=O + [c]1cccc(C2CC2)c1; 473
C-H: C#CCC(=O)Nc1[c]c(C2CC2)ccc1 + [H]; 475
C-H: C#CCC(=O)Nc1[c]ccc(C2CC2)c1 + [H]; 475
C-C: [C]#C + [CH2]C(=O)Nc1cccc(C2CC2)c1; 510
C-H: [C]#CCC(=O)Nc1cccc(C2CC2)c1 + [H]; 559

C#CCC(=O)Nc1cccc(C=C)c1

C-C: C#C[CH2] + C=Cc1cccc(N[C]=O)c1; 323
C-H: C#C[CH]C(=O)Nc1cccc(C=C)c1 + [H]; 361
C-N: C#CC[C]=O + C=Cc1cccc([NH])c1; 364
N-H: C#CCC(=O)[N]c1cccc(C=C)c1 + [H]; 413
C-H: C#CCC(=O)Nc1cccc([C]=C)c1 + [H]; 434
C-H: [CH]=Cc1cccc(NC(=O)CC#C)c1 + [H]; 465
C-H: C#CCC(=O)Nc1[c]c(C=C)ccc1 + [H]; 471
C-H: C#CCC(=O)Nc1c[c]cc(C=C)c1 + [H]; 472
C-H: C#CCC(=O)Nc1cc[c]c(C=C)c1 + [H]; 473
C-N: C#CCC([NH])=O + C=Cc1c[c]ccc1; 474
C-H: C#CCC(=O)Nc1[c]ccc(C=C)c1 + [H]; 475
C-C: C#CCC(=O)Nc1c[c]ccc1 + [CH]=C; 486
C-C: [C]#C + [CH2]C(=O)Nc1cccc(C=C)c1; 511
C-H: [C]#CCC(=O)Nc1cccc(C=C)c1 + [H]; 559

C#CCC(=O)Nc1cccc(C=O)c1

C-C: C#C[CH2] + O=[C]Nc1cccc(C=O)c1; 324
C-H: C#C[CH]C(=O)Nc1cccc(C=O)c1 + [H]; 361
C-N: C#CC[C]=O + [NH]c1cccc(C=O)c1; 367
C-H: C#CCC(=O)Nc1cccc([C]=O)c1 + [H]; 382
C-C: C#CCC(=O)Nc1c[c]ccc1 + [CH]=O; 416
N-H: C#CCC(=O)[N]c1cccc(C=O)c1 + [H]; 418
C-H: C#CCC(=O)Nc1c[c]cc(C=O)c1 + [H]; 473
C-H: C#CCC(=O)Nc1[c]ccc(C=O)c1 + [H]; 475
C-N: C#CCC([NH])=O + O=Cc1c[c]ccc1; 475
C-H: C#CCC(=O)Nc1cc[c]c(C=O)c1 + [H]; 478
C-H: C#CCC(=O)Nc1[c]c(C=O)ccc1 + [H]; 478
C-C: [C]#C + [CH2]C(=O)Nc1cccc(C=O)c1; 511
C-H: [C]#CCC(=O)Nc1cccc(C=O)c1 + [H]; 560

C#CCC(=O)Nc1cccc(CC)c1

C-C: C#C[CH2] + CCc1cccc(N[C]=O)c1; 322
C-C: C#CCC(=O)Nc1cccc([CH2])c1 + [CH3]; 326
C-H: C#C[CH]C(=O)Nc1cccc(CC)c1 + [H]; 361
C-N: C#CC[C]=O + CCc1cccc([NH])c1; 363
C-H: C#CCC(=O)Nc1cccc([CH]C)c1 + [H]; 367
N-H: C#CCC(=O)[N]c1cccc(CC)c1 + [H]; 411
C-H: C#CCC(=O)Nc1cccc(C[CH2])c1 + [H]; 426
C-C: C#CCC(=O)Nc1c[c]ccc1 + [CH2]C; 428
C-H: C#CCC(=O)Nc1c[c]cc(CC)c1 + [H]; 471
C-N: C#CCC([NH])=O + CCc1c[c]ccc1; 473
C-H: C#CCC(=O)Nc1[c]c(CC)ccc1 + [H]; 474
C-H: C#CCC(=O)Nc1cc[c]c(CC)c1 + [H]; 474
C-H: C#CCC(=O)Nc1[c]ccc(CC)c1 + [H]; 475
C-C: [C]#C + [CH2]C(=O)Nc1cccc(CC)c1; 510
C-H: [C]#CCC(=O)Nc1cccc(CC)c1 + [H]; 559

C#CCC(=O)Nc1cccc(CO)c1

C-C: C#C[CH2] + O=[C]Nc1cccc(CO)c1; 323
C-O: C#CCC(=O)Nc1cccc([CH2])c1 + [OH]; 342
C-H: C#CCC(=O)Nc1cccc([CH]O)c1 + [H]; 348
C-H: C#C[CH]C(=O)Nc1cccc(CO)c1 + [H]; 361
C-N: C#CC[C]=O + [NH]c1cccc(CO)c1; 363
N-H: C#CCC(=O)[N]c1cccc(CO)c1 + [H]; 412
C-C: C#CCC(=O)Nc1c[c]ccc1 + [CH2]O; 416
O-H: C#CCC(=O)Nc1cccc(C[O])c1 + [H]; 438
C-H: C#CCC(=O)Nc1c[c]cc(CO)c1 + [H]; 471
C-N: C#CCC([NH])=O + OCc1c[c]ccc1; 474
C-H: C#CCC(=O)Nc1cc[c]c(CO)c1 + [H]; 474
C-H: C#CCC(=O)Nc1[c]c(CO)ccc1 + [H]; 475
C-H: C#CCC(=O)Nc1[c]ccc(CO)c1 + [H]; 475
C-C: [C]#C + [CH2]C(=O)Nc1cccc(CO)c1; 510
C-H: [C]#CCC(=O)Nc1cccc(CO)c1 + [H]; 559

C#CCC(=O)Nc1cccc(Cl)c1

C-C: C#C[CH2] + O=[C]Nc1cccc(Cl)c1; 324
C-H: C#C[CH]C(=O)Nc1cccc(Cl)c1 + [H]; 361
C-N: C#CC[C]=O + [NH]c1cccc(Cl)c1; 364
C-Cl: C#CCC(=O)Nc1c[c]ccc1 + [Cl]; 405
N-H: C#CCC(=O)[N]c1cccc(Cl)c1 + [H]; 416
C-H: C#CCC(=O)Nc1c[c]cc(Cl)c1 + [H]; 472
C-N: C#CCC([NH])=O + Clc1c[c]ccc1; 473
C-H: C#CCC(=O)Nc1[c]ccc(Cl)c1 + [H]; 477
C-H: C#CCC(=O)Nc1[c]c(Cl)ccc1 + [H]; 481
C-H: C#CCC(=O)Nc1cc[c]c(Cl)c1 + [H]; 482
C-C: [C]#C + [CH2]C(=O)Nc1cccc(Cl)c1; 510
C-H: [C]#CCC(=O)Nc1cccc(Cl)c1 + [H]; 559

C#CCC(=O)Nc1cccc(NC(C)=O)c1

C-C: C#C[CH2] + CC(=O)Nc1cccc(N[C]=O)c1; 323
C-N: C#CCC(=O)Nc1cccc([NH])c1 + C[C]=O; 351
C-H: C#C[CH]C(=O)Nc1cccc(NC(C)=O)c1 + [H]; 361
C-N: C#CC[C]=O + CC(=O)Nc1cccc([NH])c1; 366
C-C: C#CCC(=O)Nc1cccc(N[C]=O)c1 + [CH3]; 368
N-H: C#CCC(=O)Nc1cccc([N]C(C)=O)c1 + [H]; 406
C-H: C#CCC(=O)Nc1cccc(NC([CH2])=O)c1 + [H]; 410
N-H: C#CCC(=O)[N]c1cccc(NC(C)=O)c1 + [H]; 415
C-N: C#CCC(=O)Nc1c[c]ccc1 + CC([NH])=O; 463
C-H: C#CCC(=O)Nc1c[c]cc(NC(C)=O)c1 + [H]; 472
C-H: C#CCC(=O)Nc1[c]c(NC(C)=O)ccc1 + [H]; 475
C-H: C#CCC(=O)Nc1cc[c]c(NC(C)=O)c1 + [H]; 476
C-H: C#CCC(=O)Nc1[c]ccc(NC(C)=O)c1 + [H]; 477
C-N: C#CCC([NH])=O + CC(=O)Nc1c[c]ccc1; 477
C-C: [C]#C + [CH2]C(=O)Nc1cccc(NC(C)=O)c1; 509
C-H: [C]#CCC(=O)Nc1cccc(NC(C)=O)c1 + [H]; 559